Computed isomers (gas phase, 298.15 K, ±1.2 kJ/mol)

C22H26O2

isomer: relative enthalpy (kJ/mol)
O[C@@H](c1cccc(Oc2ccccc2)c1)[C@H]1CC[C@@H]2CCC[C@H]2C1: 0.0
O[C@@H](c1cccc(Oc2ccccc2)c1)[C@@H]1CC[C@H]2CCC[C@@H]2C1: 3.7
O[C@@H](c1cccc(Oc2ccccc2)c1)[C@@H]1CC[C@@H]2CCC[C@H]2C1: 5.9
O[C@@H](c1cccc(Oc2ccccc2)c1)[C@@H]1CC[C@H]2CCC[C@H]2C1: 7.6

C5H7BrO2

C[C@@H]1C[C@@H](Br)OC1=O: 0.0
CC(=O)CCC(=O)Br: 18.5
C=C[C@@H](Br)OC(C)=O: 73.1
CCC(=O)C(=O)CBr: 74.7
COC(=O)/C=C/CBr: 76.2
O=C[C@@H]1CO[C@@H](Br)C1: 97.0
C=CCC(=O)OCBr: 97.9
C=CCOC(=O)CBr: 98.5
COC(=O)[C@@H]1C[C@H]1Br: 106.6
O=C=C(CBr)CCO: 142.1
CO[C@@H](C=O)/C=C/Br: 199.9
C=C[C@@H](Br)O/C=C\O: 204.3

C7H12N2O

C=CC/C=N/CNC(C)=O: 0.0
C=CC/C=N\CNC(C)=O: 10.4

C9H10N2O

NC(=O)/C=N/Cc1ccccc1: 0.0
NC(=O)/C=N\Cc1ccccc1: 29.1